Electron affinities of radicals (calculated, isolated molecules, 298.15 K, from a machine-learned potential, ±0.5 kcal/mol)

{"radical": "[O]Cc1ncc(F)cn1", "anion": "[O-]Cc1ncc(F)cn1", "electron_affinity_kcal_per_mol": 50.2}
{"radical": "[NH]c1ncc(F)cn1", "anion": "[NH-]c1ncc(F)cn1", "electron_affinity_kcal_per_mol": 56.7}
{"radical": "[O]Cc1cnc(O)nc1", "anion": "[O-]Cc1cnc(O)nc1", "electron_affinity_kcal_per_mol": 58.8}
{"radical": "[O]Cc1cncnc1", "anion": "[O-]Cc1cncnc1", "electron_affinity_kcal_per_mol": 58.9}
{"radical": "[O]c1ncc(CO)cn1", "anion": "[O-]c1ncc(CO)cn1", "electron_affinity_kcal_per_mol": 78.4}
{"radical": "[O]c1cnc(C=O)nc1", "anion": "O=Cc1ncc([O-])cn1", "electron_affinity_kcal_per_mol": 80.8}
{"radical": "[O]c1ncc(C=O)cn1", "anion": "O=Cc1cnc([O-])nc1", "electron_affinity_kcal_per_mol": 92.0}